Proton affinities, computed (isolated molecules, 298.15 K, from a machine-learned potential, ±0.02 eV)

**CC(=O)OCCc1ccccc1**

| ion formed | atom | proton affinity (eV) |
| --- | --- | --- |
| CC(=[OH+])OCCc1ccccc1 | O | 8.907 |
| CC(=O)[OH+]CCc1ccccc1 | O | 8.152 |

**CSc1cccc2ccc(Br)cc12**

| ion formed | atom | proton affinity (eV) |
| --- | --- | --- |
| C[SH+]c1cccc2ccc(Br)cc12 | S | 8.751 |

**CC(N)c1snnc1S**

| ion formed | atom | proton affinity (eV) |
| --- | --- | --- |
| CC(N)c1sn[nH+]c1S | N | 9.341 |
| CC(N)c1s[nH+]nc1S | N | 9.248 |
| CC([NH3+])c1snnc1S | N | 9.218 |

**O=C(NCO)c1cccc([N+](=O)[O-])c1**

| ion formed | atom | proton affinity (eV) |
| --- | --- | --- |
| O=[N+]([O-])c1cccc(C(=[OH+])NCO)c1 | O | 8.921 |